Conformers, computed (isolated molecules, atoms numbered as in the SMILES, hydrogens last, from a machine-learned potential, ±0.4 kJ/mol)

COc1ncnc(NC(=O)[C@@]23CSCN[C@H]2CC[C@@H]3C(N)=O)n1

| conformer | shape | ΔE (kJ/mol) |
| --- | --- | --- |
| 1 | C1-O2-C3-N4 0°; N6-C7-N8-C9 -179°; C7-N8-C9-O10 -164°; N8-C9-C11-C12 51°; C18-C19-C20-N21 149°; C9 on C11 axial; C19 on C11 equatorial; C17 on C16 equatorial; hydrogen bond N15-H···O10 2.23 Å | 0.0 |
| 2 | C1-O2-C3-N4 180°; N6-C7-N8-C9 -171°; C7-N8-C9-O10 0°; N8-C9-C11-C12 -104°; C18-C19-C20-N21 143°; C9 on C11 axial; C19 on C11 equatorial; C17 on C16 equatorial; hydrogen bond N8-H···N15 1.89 Å | 8.3 |
| 3 | C1-O2-C3-N4 0°; N6-C7-N8-C9 15°; C7-N8-C9-O10 1°; N8-C9-C11-C12 -106°; C18-C19-C20-N21 143°; C9 on C11 axial; C19 on C11 equatorial; C17 on C16 equatorial; hydrogen bond N8-H···N15 1.90 Å | 13.2 |
| 4 | C1-O2-C3-N4 -180°; N6-C7-N8-C9 13°; C7-N8-C9-O10 0°; N8-C9-C11-C12 -106°; C18-C19-C20-N21 144°; C9 on C11 axial; C19 on C11 equatorial; C17 on C16 equatorial; hydrogen bond N8-H···N15 1.91 Å | 14.1 |
| 5 | C1-O2-C3-N4 0°; N6-C7-N8-C9 -168°; C7-N8-C9-O10 2°; N8-C9-C11-C12 -49°; C18-C19-C20-N21 -29°; C9 on C11 axial; C19 on C11 equatorial; C17 on C16 equatorial | 37.2 |

COc1ncnc(NC(=O)[C@@]23CSCN[C@H]2CC[C@H]3C(N)=O)n1

| conformer | shape | ΔE (kJ/mol) |
| --- | --- | --- |
| 1 | C1-O2-C3-N4 0°; N6-C7-N8-C9 3°; C7-N8-C9-O10 -1°; N8-C9-C11-C12 -41°; C18-C19-C20-N21 -26°; C9 on C11 axial; C19 on C11 equatorial; C17 on C16 equatorial | 0.0 |
| 2 | C1-O2-C3-N4 0°; N6-C7-N8-C9 -171°; C7-N8-C9-O10 0°; N8-C9-C11-C12 53°; C18-C19-C20-N21 -172°; C9 on C11 axial; C19 on C11 equatorial; C17 on C16 equatorial; hydrogen bond N15-H···O10 2.23 Å | 1.5 |
| 3 | C1-O2-C3-N4 -1°; N6-C7-N8-C9 24°; C7-N8-C9-O10 3°; N8-C9-C11-C12 -118°; C18-C19-C20-N21 129°; C9 on C11 axial; C19 on C11 equatorial; C17 on C16 equatorial; hydrogen bond N8-H···N15 1.90 Å; hydrogen bond N21-H···O10 1.82 Å | 3.4 |
| 4 | C1-O2-C3-N4 0°; N6-C7-N8-C9 21°; C7-N8-C9-O10 3°; N8-C9-C11-C12 -110°; C18-C19-C20-N21 12°; C9 on C11 axial; C19 on C11 equatorial; C17 on C16 equatorial; hydrogen bond N8-H···N15 1.90 Å | 4.3 |
| 5 | C1-O2-C3-N4 180°; N6-C7-N8-C9 165°; C7-N8-C9-O10 -2°; N8-C9-C11-C12 -26°; C18-C19-C20-N21 25°; C9 on C11 axial; C19 on C11 equatorial; C17 on C16 equatorial; hydrogen bond N21-H···O10 2.14 Å | 6.0 |

COc1ncnc(Oc2ccc([C@@H](O)c3nnsn3)cc2)n1

| conformer | shape | ΔE (kJ/mol) |
| --- | --- | --- |
| 1 | C1-O2-C3-N4 179°; N6-C7-O8-C9 -179°; C7-O8-C9-C10 79°; C11-C12-C13-O14 153°; C12-C13-O14-H30 123°; hydrogen bond O14-H···N19 2.11 Å | 0.0 |
| 2 | C1-O2-C3-N4 180°; N6-C7-O8-C9 179°; C7-O8-C9-C10 -90°; C11-C12-C13-O14 -13°; C12-C13-O14-H30 99°; hydrogen bond O14-H···N19 2.17 Å | 0.1 |
| 3 | C1-O2-C3-N4 0°; N6-C7-O8-C9 -178°; C7-O8-C9-C10 82°; C11-C12-C13-O14 170°; C12-C13-O14-H30 94°; hydrogen bond O14-H···N19 2.21 Å | 0.2 |
| 4 | C1-O2-C3-N4 180°; N6-C7-O8-C9 1°; C7-O8-C9-C10 76°; C11-C12-C13-O14 162°; C12-C13-O14-H30 104°; hydrogen bond O14-H···N19 2.15 Å | 0.3 |

COc1ncnc([Si](C)(C)C)n1

| conformer | shape | ΔE (kJ/mol) |
| --- | --- | --- |
| 1 | C1-O2-C3-N4 0°; N6-C7-Si8-C9 60° | 0.0 |
| 2 | C1-O2-C3-N4 -180°; N6-C7-Si8-C9 180° | 0.1 |
| 3 | C1-O2-C3-N4 180°; N6-C7-Si8-C9 -6° | 0.3 |

COc1ncnc2c(/C=N/c3ncsn3)nncc12

| conformer | shape | ΔE (kJ/mol) |
| --- | --- | --- |
| 1 | C1-O2-C3-N4 0°; C7-C8-C9-N10 27°; C9-N10-C11-N12 8° | 0.0 |
| 2 | C1-O2-C3-N4 0°; C7-C8-C9-N10 178°; C9-N10-C11-N12 -5° | 0.5 |
| 3 | C1-O2-C3-N4 0°; C7-C8-C9-N10 156°; C9-N10-C11-N12 144° | 0.9 |
| 4 | C1-O2-C3-N4 0°; C7-C8-C9-N10 163°; C9-N10-C11-N12 -148° | 2.1 |
| 5 | C1-O2-C3-N4 0°; C7-C8-C9-N10 18°; C9-N10-C11-N12 147° | 2.3 |

COc1ncncc1C(=O)Nc1ccccc1C(F)(F)F

| conformer | shape | ΔE (kJ/mol) |
| --- | --- | --- |
| 1 | C1-O2-C3-N4 0°; C7-C8-C9-O10 0°; C8-C9-N11-C12 -180°; C9-N11-C12-C13 0°; C16-C17-C18-F19 -121° | 0.0 |
| 2 | C1-O2-C3-N4 -3°; C7-C8-C9-O10 -44°; C8-C9-N11-C12 -10°; C9-N11-C12-C13 -44°; C16-C17-C18-F19 -6° | 24.1 |
| 3 | C1-O2-C3-N4 1°; C7-C8-C9-O10 -128°; C8-C9-N11-C12 -176°; C9-N11-C12-C13 14°; C16-C17-C18-F19 3° | 24.4 |
| 4 | C1-O2-C3-N4 -1°; C7-C8-C9-O10 -9°; C8-C9-N11-C12 174°; C9-N11-C12-C13 -120°; C16-C17-C18-F19 -159° | 25.3 |